A molecule relaxed and distorted: calculated positions (nm); atoms in the order of the SMILES, hydrogens last

**CCNC(=O)CP(C)C**

113.0 kJ/mol higher:
Positions:
C1 0.2383 -0.2015 -0.0223
C2 0.2592 -0.0648 -0.0865
N3 0.1433 0.0147 -0.0807
C4 0.1037 0.0822 0.0287
O5 0.1643 0.0760 0.1340
C6 -0.0352 0.1550 0.0131
P7 -0.1644 0.0412 -0.0499
C8 -0.1837 -0.0813 0.0935
C9 -0.3140 0.1379 -0.0195
H10 0.1624 -0.2574 -0.0786
H11 0.3416 -0.2560 -0.0218
H12 0.2097 -0.1908 0.0854
H13 0.3065 -0.0679 -0.1870
H14 0.3435 -0.0023 -0.0200
H15 0.0787 0.0187 -0.1621
H16 -0.0286 0.2387 -0.0503
H17 -0.0605 0.1806 0.1182
H18 -0.1937 -0.0268 0.1838
H19 -0.2580 -0.1497 0.0756
H20 -0.0797 -0.1350 0.1018
H21 -0.3165 0.2330 -0.0867
H22 -0.3114 0.1836 0.0894
H23 -0.4070 0.0793 -0.0331

Relaxed:
Positions:
C1 0.2407 -0.2009 -0.0235
C2 0.2636 -0.0629 -0.0833
N3 0.1435 0.0184 -0.0842
C4 0.0996 0.0801 0.0286
O5 0.1629 0.0793 0.1329
C6 -0.0338 0.1505 0.0154
P7 -0.1654 0.0380 -0.0501
C8 -0.1760 -0.0776 0.0918
C9 -0.3119 0.1431 -0.0168
H10 0.1643 -0.2550 -0.0790
H11 0.3328 -0.2592 -0.0261
H12 0.2089 -0.1915 0.0802
H13 0.2989 -0.0706 -0.1860
H14 0.3388 -0.0095 -0.0256
H15 0.0788 0.0093 -0.1607
H16 -0.0241 0.2344 -0.0539
H17 -0.0604 0.1891 0.1138
H18 -0.1904 -0.0247 0.1861
H19 -0.2589 -0.1466 0.0763
H20 -0.0841 -0.1359 0.0979
H21 -0.3121 0.2284 -0.0845
H22 -0.3134 0.1789 0.0862
H23 -0.4023 0.0851 -0.0355